Computed conformers (gas phase, atoms numbered as in the SMILES, hydrogens last, from a machine-learned potential, ±0.004 eV):

C1CCS[C@H]2CCNC[C@@H]2CC1:

conformer	shape	energy above the lowest (eV)
1	S4 on C5 equatorial; C11 on C10 equatorial	0.000
2	S4 on C5 equatorial; C11 on C10 equatorial	0.036
3	differs in other angles	0.173
4	differs in other angles	0.174
5	differs in other angles	0.219

C1CCS[C@H]2CCNCC[C@H]2CC1:

conformer	shape	energy above the lowest (eV)
1	differs in other angles	0.000
2	differs in other angles	0.002
3	differs in other angles	0.075
4	differs in other angles	0.088
5	differs in other angles	0.233